Calculated reaction energies (isolated molecules, 298.15 K, from a machine-learned potential, ±0.9 kcal/mol)

{"reaction": "COc1cccc(C(=O)CS(C)(=O)=O)c1 + hydroxylamine (NO) -> COc1cccc(C(CS(C)(=O)=O)=NO)c1 + water (O)", "type": "oxime formation", "heat_of_reaction_kcal_per_mol": -10.6}